Isomers of C14H17F (computed, isolated molecules, 298.15 K, from a machine-learned potential, ±0.7 kcal/mol)

isomer: enthalpy above the lowest of these (kcal/mol)
CC(C)C1=CCC[C@H]1c1ccc(F)cc1: 1.4
Fc1ccc([C@H]2CC[C@H](C3CC3)C2)cc1: 15.1
C=C(/C=C/C(C)(C)C)c1ccc(F)cc1: 13.2
Cc1ccc([C@H]2CCC=C[C@@H]2CF)cc1: 1.1
Fc1ccc([C@H]2CC[C@@H]2C2CCC2)cc1: 29.9
C=C[C@H](F)C[C@H](C=C)c1ccc(C)cc1: 20.9
C=C[C@@H]1CC[C@@H](c2ccc(F)cc2)CC1: 3.0
Cc1ccc([C@H]2C=CCC[C@@H]2CF)cc1: 0.5
Fc1cccc(/C=C/C2CCCCC2)c1: 0.0
C=C[C@H](C)C[C@@H](C=C)c1ccc(F)cc1: 22.6
CC(C)/C(=C/c1ccc(F)cc1)C1CC1: 25.8
CC(C)/C=C(/c1ccc(F)cc1)C1CC1: 25.3